# Isomers, calculated (isolated molecules, 298.15 K)

## C8H15NS (±1.9 kJ/mol)

isomer: relative enthalpy (kJ/mol)
C[C@@H]1SCC[C@@H]2CCN[C@H]21: 0
C1C[C@@H]2CCS[C@H]2CCN1: 20
C=C[C@@H]1CCC[C@@H](SC)N1: 63
C=CN1CCC(SC)CC1: 73
S[C@@H]1CCC[C@H](C2CC2)N1: 77
C=CCS[C@@]1(C)CCNC1: 95
SC1CCN(C2CC2)CC1: 103
C=CC1CCN(SC)CC1: 103
C1CNCS[C@@H]2CC[C@H]2C1: 110
SN1CCC(C2CC2)CC1: 131
CS[C@@H]1CCN(C2CC2)C1: 133
CSN1CC[C@@H](C2CC2)C1: 155

## C12H13N (±1 kJ/mol)

C#CC/C=N/CCc1ccccc1: 0
C#CC/C=N\CCc1ccccc1: 10

## C13H12N2O4 (±3 kJ/mol)

COC(=O)Cc1ccc(C(=O)OC)c2cncnc12: 0
CC(=O)c1cc2ncncc2c(CC(O)O)c1C=O: 54
COc1cc(/C=N/O)c(C(N)=O)c2cc(O)ccc12: 148
NC(=O)C#Cc1nc2c(o1)[C@@H](C=O)CC[C@@H](C=O)C2: 244
O=[N+]([O-])c1cccc(OCc2ccc(NO)cc2)c1: 486